Calculated conformers (gas phase, atoms numbered as in the SMILES, hydrogens last, from a machine-learned potential, ±0.004 eV)

CC(=O)NN1C[C@@H](C(C)C)CC1=O:

| conformer | shape | relative energy (eV) |
| --- | --- | --- |
| 1 | C1-C2-N4-N5 -165°; C2-N4-N5-C6 -83°; C6-C7-C8-C9 180° | 0.000 |
| 2 | C1-C2-N4-N5 167°; C2-N4-N5-C6 77°; C6-C7-C8-C9 179° | 0.025 |
| 3 | C1-C2-N4-N5 165°; C2-N4-N5-C6 79°; C6-C7-C8-C9 -57° | 0.027 |
| 4 | C1-C2-N4-N5 165°; C2-N4-N5-C6 81°; C6-C7-C8-C9 -57° | 0.033 |
| 5 | C1-C2-N4-N5 166°; C2-N4-N5-C6 84°; C6-C7-C8-C9 61° | 0.065 |

CCO[C@@H]1C[C@@H](CCO)S1:

| conformer | shape | relative energy (eV) |
| --- | --- | --- |
| 1 | C1-C2-O3-C4 179°; C2-O3-C4-C5 176°; C5-C6-C7-C8 164°; C6-C7-C8-O9 -83°; C7-C8-O9-H24 49° | 0.000 |
| 2 | C1-C2-O3-C4 -178°; C2-O3-C4-C5 174°; C5-C6-C7-C8 172°; C6-C7-C8-O9 61°; C7-C8-O9-H24 68° | 0.001 |
| 3 | C1-C2-O3-C4 -180°; C2-O3-C4-C5 174°; C5-C6-C7-C8 -77°; C6-C7-C8-O9 62°; C7-C8-O9-H24 180° | 0.003 |
| 4 | C1-C2-O3-C4 179°; C2-O3-C4-C5 175°; C5-C6-C7-C8 173°; C6-C7-C8-O9 -180°; C7-C8-O9-H24 176° | 0.026 |
| 5 | C1-C2-O3-C4 179°; C2-O3-C4-C5 175°; C5-C6-C7-C8 173°; C6-C7-C8-O9 -180°; C7-C8-O9-H24 68° | 0.030 |